Calculated forces (kJ/mol/Å, ±0.9) and positions (Å), distorted molecules. Atoms in the order of the SMILES, hydrogens last

## O[C@@H](/C=C\C1CC1)[C@@H]1CO1

Energy above the relaxed shape: 98.4 kJ/mol

atom	Fx (kJ/mol/Å)	Fy (kJ/mol/Å)	Fz (kJ/mol/Å)	x (Å)	y (Å)	z (Å)
O1	127.6	-231.8	97.3	0.488	1.846	0.053
C2	-138.9	58.2	251.4	0.452	0.577	-0.656
C3	62.6	186.7	-338.1	-0.981	0.063	-0.562
C4	-266.7	153.9	-127.6	-1.445	-0.942	0.145
C5	241.8	-457.5	70.5	-0.811	-1.545	1.240
C6	-46.0	-83.3	68.6	-1.298	-1.407	2.631
C7	137.2	251.5	28.1	0.027	-0.851	2.249
C8	-26.5	229.4	7.0	0.996	0.630	-2.012
C9	186.3	-43.0	85.3	1.925	1.666	-2.432
O10	-78.4	-86.7	-53.2	0.594	1.885	-2.719
H11	-94.6	179.4	-168.5	0.172	2.479	-0.529
H12	65.0	-43.7	40.3	1.047	-0.082	-0.065
H13	59.2	-83.7	122.4	-1.627	0.572	-1.359
H14	63.4	-53.6	53.4	-2.523	-1.089	-0.074
H15	-64.0	154.6	26.7	-0.429	-2.613	1.023
H16	-25.2	24.9	-21.4	-1.269	-2.299	3.256
H17	20.5	38.4	42.9	-2.190	-0.806	2.708
H18	-150.2	28.6	-55.3	1.002	-1.272	2.645
H19	4.7	-147.6	22.3	0.065	0.277	2.125
H20	-17.0	-98.8	-112.0	0.928	-0.274	-2.530
H21	-30.2	1.2	-81.1	2.647	1.411	-3.189
H22	-30.8	22.8	41.2	2.403	2.307	-1.709

## CC(=O)C[C@@H](O)/C=C\C(=O)Br

Energy above the relaxed shape: 91.0 kJ/mol

atom	Fx (kJ/mol/Å)	Fy (kJ/mol/Å)	Fz (kJ/mol/Å)	x (Å)	y (Å)	z (Å)
C1	-357.0	263.4	65.4	-0.486	2.436	-1.822
C2	76.2	-10.9	-40.0	-0.940	1.112	-1.336
O3	-51.7	-22.1	13.6	-2.079	0.735	-1.446
C4	-275.1	-298.5	-78.1	0.188	0.285	-0.742
C5	-260.5	161.3	-239.1	-0.418	-0.990	-0.011
O6	177.7	-38.9	91.6	-1.212	-1.808	-0.956
C7	237.8	43.2	384.0	0.590	-1.819	0.562
C8	-283.3	208.9	-115.4	1.304	-1.611	1.748
C9	52.0	-128.6	-101.2	0.928	-0.433	2.681
O10	34.0	-30.2	26.3	0.215	0.484	2.432
Br11	-28.7	12.9	-49.2	1.802	-0.648	4.469
H12	33.5	-50.2	-77.4	-0.300	3.073	-0.918
H13	166.0	-6.2	-85.8	0.326	2.384	-2.464
H14	163.0	-132.4	95.3	-1.364	3.007	-2.373
H15	56.4	32.9	-36.3	0.782	-0.133	-1.538
H16	164.9	134.9	150.3	0.693	0.855	-0.061
H17	2.5	-5.9	52.6	-1.129	-0.584	0.696
H18	-7.7	74.0	28.6	-1.873	-1.294	-1.412
H19	25.8	-136.7	-116.3	0.877	-2.690	0.077
H20	74.6	-71.0	31.2	2.041	-2.272	2.092